Bond lengths and angles, calculated (isolated molecules, atoms numbered as in the SMILES, hydrogens last)

C[S@](=O)CC(=C=O)c1ccc(C#N)cc1

| bond | length (Å) |
| --- | --- |
| C1-S2 | 1.795 |
| S2=O3 | 1.481 |
| S2-C4 | 1.828 |
| C4-C5 | 1.496 |
| C5=C6 | 1.329 |
| C6=O7 | 1.156 |
| C5-C8 | 1.467 |
| C8:C9 | 1.398 |
| C9:C10 | 1.387 |
| C10:C11 | 1.393 |
| C11-C12 | 1.433 |
| C12#N13 | 1.159 |
| C11:C14 | 1.398 |
| C14:C15 | 1.382 |
| C15:C8 | 1.403 |

| angle | value (degrees) |
| --- | --- |
| C1-S2-O3 | 107.1 |
| C1-S2-C4 | 95.5 |
| O3-S2-C4 | 104.4 |
| S2-C4-C5 | 109.6 |
| C4-C5-C6 | 117.0 |
| C4-C5-C8 | 123.5 |
| C6-C5-C8 | 119.1 |
| C5-C6-O7 | 177.9 |
| C5-C8-C9 | 120.5 |
| C5-C8-C15 | 121.2 |
| C9-C8-C15 | 118.3 |
| C8-C9-C10 | 120.9 |
| C9-C10-C11 | 120.1 |
| C10-C11-C12 | 120.3 |

C[S@](=O)CC(O)=C=O

| bond | length (Å) |
| --- | --- |
| C1-S2 | 1.790 |
| S2=O3 | 1.493 |
| S2-C4 | 1.834 |
| C4-C5 | 1.486 |
| C5-O6 | 1.378 |
| C5=C7 | 1.325 |
| C7=O8 | 1.167 |

| angle | value (degrees) |
| --- | --- |
| C1-S2-O3 | 106.0 |
| C1-S2-C4 | 97.2 |
| O3-S2-C4 | 105.0 |
| S2-C4-C5 | 110.5 |
| C4-C5-O6 | 118.9 |
| C4-C5-C7 | 121.4 |
| O6-C5-C7 | 119.7 |
| C5-C7-O8 | 176.2 |

C[S@](=O)CC(S)=C=O

| bond | length (Å) |
| --- | --- |
| C1-S2 | 1.792 |
| S2=O3 | 1.484 |
| S2-C4 | 1.833 |
| C4-C5 | 1.493 |
| C5-S6 | 1.764 |
| C5=C7 | 1.321 |
| C7=O8 | 1.161 |

| angle | value (degrees) |
| --- | --- |
| C1-S2-O3 | 106.0 |
| C1-S2-C4 | 96.8 |
| O3-S2-C4 | 106.8 |
| S2-C4-C5 | 112.8 |
| C4-C5-S6 | 122.8 |
| C4-C5-C7 | 122.5 |
| S6-C5-C7 | 114.7 |
| C5-C7-O8 | 178.4 |

CSC(=C=O)CCC(=O)O

| bond | length (Å) |
| --- | --- |
| C1-S2 | 1.811 |
| S2-C3 | 1.757 |
| C3=C4 | 1.321 |
| C4=O5 | 1.160 |
| C3-C6 | 1.506 |
| C6-C7 | 1.522 |
| C7-C8 | 1.503 |
| C8=O9 | 1.203 |
| C8-O10 | 1.349 |

| angle | value (degrees) |
| --- | --- |
| C1-S2-C3 | 102.9 |
| S2-C3-C4 | 113.7 |
| S2-C3-C6 | 123.6 |
| C4-C3-C6 | 122.8 |
| C3-C4-O5 | 178.5 |
| C3-C6-C7 | 112.5 |
| C6-C7-C8 | 111.7 |
| C7-C8-O9 | 125.5 |
| C7-C8-O10 | 112.0 |
| O9-C8-O10 | 122.6 |

CSC(=C=O)C[N+](=O)[O-]

| bond | length (Å) |
| --- | --- |
| C1-S2 | 1.810 |
| S2-C3 | 1.754 |
| C3=C4 | 1.325 |
| C4=O5 | 1.155 |
| C3-C6 | 1.481 |
| C6-N7 | 1.519 |
| N7=O8 | 1.218 |
| N7-O9 | 1.220 |

| angle | value (degrees) |
| --- | --- |
| C1-S2-C3 | 102.2 |
| S2-C3-C4 | 114.3 |
| S2-C3-C6 | 123.6 |
| C4-C3-C6 | 122.0 |
| C3-C4-O5 | 177.7 |
| C3-C6-N7 | 111.7 |
| C6-N7-O8 | 117.3 |
| C6-N7-O9 | 116.9 |
| O8-N7-O9 | 125.8 |

CSCC(=C=O)NC(C)=O

| bond | length (Å) |
| --- | --- |
| C1-S2 | 1.799 |
| S2-C3 | 1.819 |
| C3-C4 | 1.492 |
| C4=C5 | 1.334 |
| C5=O6 | 1.167 |
| C4-N7 | 1.408 |
| N7-C8 | 1.345 |
| C8-C9 | 1.499 |
| C8=O10 | 1.231 |

| angle | value (degrees) |
| --- | --- |
| C1-S2-C3 | 99.1 |
| S2-C3-C4 | 113.0 |
| C3-C4-C5 | 121.0 |
| C3-C4-N7 | 118.4 |
| C5-C4-N7 | 120.6 |
| C4-C5-O6 | 163.3 |
| C4-N7-C8 | 116.9 |
| N7-C8-C9 | 118.6 |
| N7-C8-O10 | 117.8 |
| C9-C8-O10 | 123.5 |